# Electron affinities of radicals, computed (isolated molecules, 298.15 K, machine-learned potential, ±0.02 eV)

radical                   anion                      electron affinity (eV)
[CH2]C(=O)Oc1ccc(F)[nH]1  [CH2-]C(=O)Oc1ccc(F)[nH]1  2.457
CC(=O)OC1=CC=C(F)[N]1     CC(=O)Oc1ccc(F)[n-]1       2.496